## Geometry (calculated, gas phase, Å, at the energy minimum)

33
C15H15ClO2
C 2.0680 -0.8129 2.3750
H -1.4684 0.5638 1.7160
C -1.2461 -2.0492 0.9887
C 0.4952 1.0135 2.4390
H -0.4726 1.4552 -5.5065
C -1.3128 -0.1982 -2.1225
Cl -2.3501 -3.2053 -1.2073
H -1.8897 1.7467 -1.4615
C 1.7742 0.5177 2.6758
C 1.0880 -1.6332 1.8443
H -1.0695 -3.0886 1.2609
O -1.6423 -0.6809 -0.8789
H 1.7420 2.6974 4.2419
C -0.7084 0.9938 -4.5588
O 2.7962 1.2443 3.1997
H 1.3259 -2.6663 1.6232
C -0.5215 -0.3686 -4.3784
C -0.4776 0.1718 1.9027
H -2.2460 -1.7793 1.3273
H 3.4564 3.0051 3.8936
H -0.1448 -0.9755 -5.1895
H -1.3570 2.8233 -3.6353
C -0.2025 -1.1557 1.6004
H -0.2520 -2.1829 -0.9395
H -0.7025 -2.0456 -3.0523
H 2.2507 3.1531 2.5968
C 2.5320 2.6013 3.4953
C -1.5092 1.1697 -2.2919
H 0.2435 2.0378 2.6652
H 3.0644 -1.1811 2.5715
C -1.2322 -1.9523 -0.5241
C -1.2070 1.7607 -3.5081
C -0.8244 -0.9794 -3.1625
SMILES: COc1ccc(C[C@@H](Cl)Oc2ccccc2)cc1

19
C5H9ClF3P
H 1.9503 -2.0993 -0.9105
H 1.5833 -2.0292 0.8263
Cl -2.0846 1.5766 0.1193
F 1.3755 2.8307 -1.1239
H -2.2409 -1.1852 0.9521
H -0.7482 -1.4942 1.8631
P -0.3295 -1.3246 -0.5539
H 1.3285 0.4086 -0.5936
H -0.6640 1.3891 -1.7262
H 0.4811 0.4557 0.9553
C 0.3443 0.3494 -0.1227
H -1.5196 -2.7956 0.9363
C -1.2994 -1.7282 0.9510
C 1.1860 -2.2840 -0.1576
H 0.9470 -3.3466 -0.1740
C 0.2095 2.8379 -0.4626
C -0.4857 1.4997 -0.6586
F -0.5097 3.8508 -0.9379
F 0.4760 3.0883 0.8182
SMILES: CP(C)C[C@@H](Cl)C(F)(F)F